**Calculated conformers of O=Cc1ccc(C(F)(F)F)[nH]1 (gas phase, atoms numbered as in the SMILES, hydrogens last, ±0.4 kJ/mol)**

| conformer | shape | energy above the lowest (kJ/mol) |
| --- | --- | --- |
| 1 | O1-C2-C3-C4 180°; C5-C6-C7-F8 -60° | 0.00 |
| 2 | O1-C2-C3-C4 0°; C5-C6-C7-F8 -180° | 14.64 |

15
O=Cc1ccc(C(F)(F)F)[nH]1 conformer 1, 0.00 kJ/mol
O 2.525 2.122 0.265
C 1.992 1.422 1.104
C 0.881 0.540 0.801
C 0.152 -0.325 1.600
C -0.817 -0.937 0.780
C -0.643 -0.422 -0.489
C -1.390 -0.714 -1.743
F -1.308 -2.001 -2.087
F -2.689 -0.426 -1.630
F -0.902 0.009 -2.760
N 0.381 0.466 -0.467
H 2.329 1.419 2.151
H 0.308 -0.487 2.652
H -1.556 -1.665 1.066
H 0.736 1.000 -1.243

15
O=Cc1ccc(C(F)(F)F)[nH]1 conformer 2, 14.64 kJ/mol
O 2.377 -1.898 2.044
C 1.325 -1.306 1.948
C 0.853 -0.679 0.723
C 1.425 -0.598 -0.535
C 0.541 0.127 -1.356
C -0.545 0.466 -0.573
C -1.772 1.231 -0.918
F -2.576 1.331 0.152
F -1.495 2.470 -1.329
F -2.474 0.648 -1.893
N -0.350 -0.023 0.678
H 0.646 -1.209 2.816
H 2.375 -1.022 -0.805
H 0.667 0.380 -2.393
H -0.995 0.084 1.441